Computed bonds broken and formed (gas phase, 298.15 K, bond dissociation enthalpies in kJ/mol, machine-learned potential, ±3 kJ/mol)

CC(=O)c1cccc(C=CCS(C)(=O)=O)c1 + hydrogen peroxide (OO) → methanol (CO) + CS(=O)(=O)CC=Cc1cccc(C(=O)O)c1; broken C-C in CC(=O)c1cccc(C=CCS(C)(=O)=O)c1 357.2, O-O in hydrogen peroxide (OO) 209.5; formed C-O in methanol (CO) 384.1, C-O in CS(=O)(=O)CC=Cc1cccc(C(=O)O)c1 459.6; ΔH 566.7 - 843.7 = -277.0 kJ/mol